# Calculated bonds broken and formed (gas phase, 298.15 K, bond dissociation enthalpies in kJ/mol, ±3 kJ/mol)

C#CC1C=CC(c2ccc([N+](=O)[O-])cc2)C=C1 + hydrogen ([H][H]) -> C#CC1C=CC(c2ccccc2)C=C1 + O=[NH+][O-]; broken C-N in C#CC1C=CC(c2ccc([N+](=O)[O-])cc2)C=C1 310.5, H-H in hydrogen ([H][H]) 435.4; formed C-H in C#CC1C=CC(c2ccccc2)C=C1 472.1, N-H in O=[NH+][O-] 294.5; ΔH 745.9 - 766.6 = -20.7 kJ/mol

C#CCC1C=CC(B(O)O)C=C1 + bromine (BrBr) -> OB(O)C1C=CC(Br)C=C1 + C#CCBr; broken C-C in C#CCC1C=CC(B(O)O)C=C1 232.9, Br-Br in bromine (BrBr) 192.5; formed C-Br in OB(O)C1C=CC(Br)C=C1 209.1, C-Br in C#CCBr 236.6; ΔH 425.4 - 445.7 = -20.3 kJ/mol